# Conformers (computed, gas phase, atoms numbered as in the SMILES, hydrogens last, from a machine-learned potential, ±0.1 kcal/mol)

## O[C@H]1CN1c1cccs1

conformer	shape	energy above the lowest (kcal/mol)
1	H10-O1-C2-C3 -51°; C3-N4-C5-C6 -121°	0.00
2	H10-O1-C2-C3 -141°; C3-N4-C5-C6 -38°	1.26
3	H10-O1-C2-C3 77°; C3-N4-C5-C6 138°	4.45

## OC[C@H]1C[N@]1CO

conformer	shape	energy above the lowest (kcal/mol)
1	H8-O1-C2-C3 -42°; O1-C2-C3-C4 -34°; C4-N5-C6-O7 -153°; N5-C6-O7-H16 -57°; hydrogen bond O1-H···N5 2.21 Å	0.00
2	H8-O1-C2-C3 -41°; O1-C2-C3-C4 -35°; C4-N5-C6-O7 86°; N5-C6-O7-H16 54°; hydrogen bond O1-H···N5 2.20 Å	0.11
3	H8-O1-C2-C3 60°; O1-C2-C3-C4 -140°; C4-N5-C6-O7 85°; N5-C6-O7-H16 53°	0.85
4	H8-O1-C2-C3 50°; O1-C2-C3-C4 -146°; C4-N5-C6-O7 -159°; N5-C6-O7-H16 -61°	0.85
5	H8-O1-C2-C3 58°; O1-C2-C3-C4 -137°; C4-N5-C6-O7 -32°; N5-C6-O7-H16 -170°	2.40

## OC[C@H]1C[N@@]1CO

conformer	shape	energy above the lowest (kcal/mol)
1	H8-O1-C2-C3 58°; O1-C2-C3-C4 -146°; C4-N5-C6-O7 149°; N5-C6-O7-H16 52°; hydrogen bond O1-H···O7 2.04 Å	0.00
2	H8-O1-C2-C3 -56°; O1-C2-C3-C4 -125°; C4-N5-C6-O7 37°; N5-C6-O7-H16 84°; hydrogen bond O7-H···O1 2.06 Å	2.28
3	H8-O1-C2-C3 -174°; O1-C2-C3-C4 -142°; C4-N5-C6-O7 152°; N5-C6-O7-H16 -62°; hydrogen bond O7-H···O1 2.01 Å	2.52
4	H8-O1-C2-C3 86°; O1-C2-C3-C4 -130°; C4-N5-C6-O7 39°; N5-C6-O7-H16 -84°; hydrogen bond O1-H···O7 2.14 Å	3.71
5	H8-O1-C2-C3 -172°; O1-C2-C3-C4 -145°; C4-N5-C6-O7 -90°; N5-C6-O7-H16 -50°	3.81